# Bond lengths and angles, computed (isolated molecules, atoms numbered as in the SMILES, hydrogens last)

## CC(=O)OCC(=S)OC[Si](C)(C)C

bond: length (Å)
C1-C2: 1.495
C2=O3: 1.204
C2-O4: 1.352
O4-C5: 1.415
C5-C6: 1.516
C6=S7: 1.627
C6-O8: 1.322
O8-C9: 1.452
C9-Si10: 1.899
Si10-C11: 1.867
Si10-C12: 1.859
Si10-C13: 1.865

angle: value (degrees)
C1-C2-O3: 126.2
C1-C2-O4: 110.9
O3-C2-O4: 123.0
C2-O4-C5: 114.1
O4-C5-C6: 113.0
C5-C6-S7: 124.7
C5-C6-O8: 107.6
S7-C6-O8: 127.7
C6-O8-C9: 119.7
O8-C9-Si10: 110.3
C9-Si10-C11: 106.0
C9-Si10-C12: 110.9
C9-Si10-C13: 107.1
C11-Si10-C12: 111.5

## CCCCc1cccc(C=O)c1

bond: length (Å)
C1-C2: 1.522
C2-C3: 1.521
C3-C4: 1.528
C4-C5: 1.503
C5:C6: 1.399
C6:C7: 1.389
C7:C8: 1.390
C8:C9: 1.392
C9-C10: 1.477
C10=O11: 1.210
C9:C12: 1.395
C12:C5: 1.390

angle: value (degrees)
C1-C2-C3: 112.4
C2-C3-C4: 112.7
C3-C4-C5: 112.2
C4-C5-C6: 120.7
C4-C5-C12: 120.8
C6-C5-C12: 118.4
C5-C6-C7: 121.3
C6-C7-C8: 119.7
C7-C8-C9: 119.6
C8-C9-C10: 119.2
C8-C9-C12: 120.3
C10-C9-C12: 120.5
C9-C10-O11: 124.6
C9-C12-C5: 120.6